Geometry and vibrations of Nc1ccc(C[C@@H](C=O)C2CC2)cc1, C12H15NO (computed, isolated molecules, Å, at the energy minimum):

29
Nc1ccc(C[C@@H](C=O)C2CC2)cc1
H -2.04 0.13 -0.59
H 1.26 -3.04 -1.75
C 1.36 -0.40 1.04
H -1.44 3.80 -0.80
C -1.89 0.55 0.42
C -0.13 2.00 -0.83
C 1.30 -2.29 -0.97
H -0.97 -0.02 2.27
N 3.70 -2.10 -1.26
C -1.15 1.86 0.25
H -0.82 -2.34 -0.65
H 1.40 0.35 1.83
C 0.13 -0.93 0.67
H 3.67 -3.02 -1.67
H 4.53 -1.98 -0.70
H -0.94 2.37 1.18
C -1.16 -0.47 1.29
C 0.12 -1.89 -0.34
C -3.27 0.86 0.95
H 0.76 2.58 -0.62
H -3.85 1.59 0.36
H -2.15 2.36 -1.66
H 3.48 -0.36 0.74
C 2.52 -1.75 -0.59
H -1.82 -1.32 1.47
C -1.44 2.73 -0.94
H 0.04 1.15 -1.47
O -3.74 0.38 1.96
C 2.54 -0.79 0.43

Frequencies (harmonic, cm-1): 32, 49, 53, 80, 107, 156, 182, 211, 262, 288, 307, 346, 379, 403, 417, 463, 489, 547, 640, 652, 672, 723, 756, 799, 814, 829, 833, 837, 867, 880, 923, 940, 953, 969, 981, 1034, 1050, 1057, 1076, 1080, 1113, 1137, 1143, 1164, 1198, 1201, 1222, 1235, 1245, 1282, 1302, 1304, 1341, 1356, 1378, 1406, 1424, 1471, 1474, 1488, 1516, 1560, 1634, 1658, 1676, 1775, 2921, 2991, 3050, 3096, 3141, 3145, 3150, 3159, 3164, 3178, 3182, 3228, 3242, 3564, 3666
Zero-point energy: 644 kJ/mol
Entropy at 298.15 K (vibrations below 60 cm^-1 counted as 60): 485.9 J/(mol K)
Rotational constants (GHz): 1.332, 0.384, 0.336